Conformers, calculated (isolated molecules, atoms numbered as in the SMILES, hydrogens last, ±0.004 eV)

**O=C(CCO)/N=C\c1ccccc1**

conformer: shape | ΔE (eV)
1: O1-C2-C3-C4 5°; C2-C3-C4-O5 58°; C3-C4-O5-H18 -72°; O1-C2-N6-C7 -93°; N6-C7-C8-C9 1°; hydrogen bond O5-H···O1 2.15 Å | 0.000
2: O1-C2-C3-C4 -10°; C2-C3-C4-O5 64°; C3-C4-O5-H18 -62°; O1-C2-N6-C7 99°; N6-C7-C8-C9 -20°; hydrogen bond O5-H···O1 2.11 Å | 0.015
3: O1-C2-C3-C4 -105°; C2-C3-C4-O5 -70°; C3-C4-O5-H18 55°; O1-C2-N6-C7 -92°; N6-C7-C8-C9 18°; hydrogen bond O5-H···N6 2.15 Å | 0.095
4: O1-C2-C3-C4 -20°; C2-C3-C4-O5 -72°; C3-C4-O5-H18 155°; O1-C2-N6-C7 87°; N6-C7-C8-C9 6° | 0.095

**O=C(CCc1ccccc1)/N=C/B(O)O**

1: O1-C2-C3-C4 -137°; C2-C3-C4-C5 50°; C3-C4-C5-C6 -143°; O1-C2-N11-C12 66°; N11-C12-B13-O14 1° | 0.000
2: O1-C2-C3-C4 8°; C2-C3-C4-C5 -180°; C3-C4-C5-C6 91°; O1-C2-N11-C12 -51°; N11-C12-B13-O14 180° | 0.011
3: O1-C2-C3-C4 -115°; C2-C3-C4-C5 179°; C3-C4-C5-C6 -83°; O1-C2-N11-C12 54°; N11-C12-B13-O14 1° | 0.048
4: O1-C2-C3-C4 -83°; C2-C3-C4-C5 -59°; C3-C4-C5-C6 101°; O1-C2-N11-C12 -56°; N11-C12-B13-O14 0°; hydrogen bond O14-H···N11 2.30 Å | 0.137
5: O1-C2-C3-C4 -119°; C2-C3-C4-C5 178°; C3-C4-C5-C6 -83°; O1-C2-N11-C12 50°; N11-C12-B13-O14 0° | 0.161

**O=C(CCc1ccccc1)/N=C\B(O)O**

1: O1-C2-C3-C4 -132°; C2-C3-C4-C5 56°; C3-C4-C5-C6 -124°; O1-C2-N11-C12 59°; N11-C12-B13-O14 -28°; hydrogen bond O14-H···O1 1.89 Å | 0.000
2: O1-C2-C3-C4 -133°; C2-C3-C4-C5 54°; C3-C4-C5-C6 -129°; O1-C2-N11-C12 60°; N11-C12-B13-O14 -27°; hydrogen bond O14-H···O1 1.90 Å | 0.156
3: O1-C2-C3-C4 8°; C2-C3-C4-C5 180°; C3-C4-C5-C6 93°; O1-C2-N11-C12 -74°; N11-C12-B13-O14 143° | 0.215

**O=C(CCc1ccccc1)/N=C\Br**

1: O1-C2-C3-C4 25°; C2-C3-C4-C5 70°; C3-C4-C5-C6 -98°; O1-C2-N11-C12 -93° | 0.000
2: O1-C2-C3-C4 -2°; C2-C3-C4-C5 -179°; C3-C4-C5-C6 93°; O1-C2-N11-C12 91° | 0.047
3: O1-C2-C3-C4 -15°; C2-C3-C4-C5 -75°; C3-C4-C5-C6 -83°; O1-C2-N11-C12 -88° | 0.052
4: O1-C2-C3-C4 -155°; C2-C3-C4-C5 60°; C3-C4-C5-C6 48°; O1-C2-N11-C12 66° | 0.091